# Enthalpies of isomers of C13H17N3O, calculated (gas phase, 298.15 K, ±1.1 kJ/mol)

isomer: enthalpy above the lowest of these (kJ/mol)
- CC(=O)N[C@@H]1CC[C@@H](/C=C\c2cnccn2)C1: 8.9
- CC(=O)N[C@@H]1CC[C@H](/C=C\c2cnccn2)C1: 8.8
- CC(=O)N[C@@H]1CC[C@@H](/C=C/c2cnccn2)C1: 1.7
- CC(=O)N[C@@H]1CC[C@H](/C=C/c2cnccn2)C1: 0.0